Computed geometry (gas phase, Å, at the energy minimum)

38
C12H22F2N2
H -0.43 2.33 2.16
H 0.76 -1.59 0.95
H 0.41 1.50 -0.80
H 2.32 -1.57 -1.42
C 1.94 -0.57 -1.21
N -1.29 -0.03 -2.99
C 1.87 -0.90 2.62
C -3.15 -0.24 1.05
C 0.45 -0.53 -1.55
F -4.08 -1.23 0.94
H -1.64 0.23 -3.90
H -0.02 -1.44 -1.16
H -0.96 2.03 -2.51
F -2.92 -0.07 2.38
C 0.02 0.35 1.47
H 2.57 -1.74 2.54
C -1.30 1.09 -2.05
H -2.19 -0.87 -0.71
H 2.48 0.11 -1.87
H 0.95 2.28 1.06
C 1.20 -0.64 1.28
C 2.24 -0.20 0.25
C -0.29 0.68 -0.95
H 0.76 0.27 -3.53
H -3.58 0.69 0.67
H 3.21 -0.65 0.52
H 2.39 0.88 0.33
H -1.53 -1.57 0.76
H -0.57 -0.05 2.30
H 0.21 -1.42 -3.54
H -2.29 1.26 -1.64
H 1.13 1.73 2.72
H 1.15 -1.14 3.40
C 0.45 1.75 1.87
H 2.45 -0.03 2.95
C -1.90 -0.64 0.32
C 0.11 -0.46 -3.03
N -0.93 0.44 0.34

Structure: C[C@@H]1CC[C@@H]2CNC[C@H]2N(CC(F)F)[C@@H]1C

38
C12H22F2N2
H 1.96 1.10 0.02
H 1.63 0.88 3.02
H 0.57 1.44 -1.56
F -2.57 1.49 -2.41
H -0.95 2.80 1.56
C -0.02 -1.95 -0.63
H 0.44 -4.04 -0.30
H -0.16 -2.13 -1.70
C -1.38 2.04 -2.07
H 1.69 -0.77 -1.25
C 1.43 -1.48 -0.46
C -0.23 -3.27 0.10
H -1.31 -1.13 0.87
N 1.15 2.70 1.98
H 0.86 3.05 2.88
H -2.31 -1.03 -2.01
C -1.12 -0.95 -0.19
H -2.70 -2.28 -0.83
C 1.48 0.64 0.89
H -1.25 -3.64 -0.00
H 0.11 3.00 0.17
N -0.81 0.48 -0.27
H 1.29 -1.34 1.71
C 1.90 1.43 2.11
C -0.42 0.99 -1.57
C -0.02 2.46 1.11
H 2.06 -2.36 -0.63
H -0.45 0.48 1.74
H -3.22 -0.61 -0.56
H 2.87 -0.98 1.06
H -1.58 2.83 -1.35
H -0.40 0.19 -2.31
H 2.97 1.63 2.15
H -0.02 -3.16 1.16
F -0.87 2.61 -3.20
C -0.02 0.95 0.86
C 1.80 -0.84 0.88
C -2.42 -1.23 -0.94

Structure: C[C@@H]1CC[C@@H]2CNC[C@H]2N(CC(F)F)[C@H]1C

38
C12H22F2N2
N 1.67 -2.60 -1.38
C 2.58 -1.67 -0.73
F -3.71 0.04 -0.75
H -2.28 -0.71 1.32
H -2.96 -1.63 -1.52
H 3.26 0.79 0.20
N -0.86 -0.48 -0.27
H 1.47 2.39 -0.17
C 0.42 -2.57 -0.62
F -4.16 -1.95 0.04
H -0.85 2.81 -1.22
H -0.08 3.18 2.50
H -0.61 3.61 0.88
C -0.75 1.74 -1.37
C 1.67 -0.48 -0.46
H 3.41 -1.42 -1.38
C 0.39 -1.17 0.04
H 2.98 -2.04 0.22
C 2.26 0.51 0.53
H -0.43 -2.70 -1.28
C -3.19 -1.21 -0.55
H -1.72 -2.20 0.56
C -1.98 -1.16 0.36
H 1.46 -0.00 -1.42
H -0.07 0.79 1.91
H -1.94 1.18 0.27
H -1.54 1.42 -2.05
C -0.03 1.53 1.10
H -1.68 2.68 1.94
H 2.05 -3.54 -1.44
H 2.38 -0.00 1.49
H 0.20 1.54 -1.84
C 1.43 1.77 0.73
C -0.92 0.99 -0.05
H 1.89 2.36 1.52
H 0.38 -3.35 0.15
C -0.64 2.83 1.64
H 0.50 -1.29 1.13

Structure: C[C@@H]1CC[C@H]2CNC[C@@H]2N(CC(F)F)[C@@H]1C